Vibrations (computed, isolated molecules, harmonic)

C#CCc1cccc(OS(C)(=O)=O)c1, C10H10O3S:

Vibrational wavenumbers, cm⁻¹: 16, 31, 51, 101, 118, 200, 215, 236, 248, 300, 313, 320, 369, 417, 426, 451, 514, 537, 546, 606, 634, 647, 663, 701, 723, 781, 802, 836, 885, 927, 961, 963, 981, 988, 991, 996, 1022, 1106, 1160, 1184, 1216, 1237, 1251, 1290, 1342, 1352, 1364, 1432, 1465, 1469, 1470, 1482, 1523, 1635, 1658, 2179, 3040, 3068, 3081, 3172, 3178, 3183, 3200, 3204, 3232, 3462
Zero-point energy: 4.907 eV
Entropy at 298.15 K (vibrations below 60 cm^-1 counted as 60): 482.9 J/(mol K)
Rotational constants (GHz): 1.028, 0.406, 0.315

C#Cc1cccc(CC(C)(C)C)c1, C13H16:

Vibrational wavenumbers, cm⁻¹: 36, 65, 93, 134, 149, 234, 252, 265, 276, 297, 300, 362, 368, 382, 410, 431, 469, 480, 533, 569, 621, 644, 660, 708, 743, 756, 814, 894, 910, 929, 934, 947, 953, 961, 962, 996, 1016, 1053, 1057, 1111, 1169, 1175, 1188, 1239, 1272, 1280, 1297, 1332, 1342, 1355, 1401, 1402, 1429, 1461, 1485, 1486, 1492, 1493, 1512, 1513, 1520, 1524, 1626, 1649, 2164, 3021, 3022, 3023, 3029, 3070, 3095, 3097, 3100, 3104, 3110, 3113, 3175, 3184, 3194, 3209, 3461
Zero-point energy: 6.794 eV
Entropy at 298.15 K (vibrations below 60 cm^-1 counted as 60): 468.3 J/(mol K)
Rotational constants (GHz): 1.484, 0.463, 0.390

C#Cc1cccc(CC(F)F)c1, C10H8F2:

Vibrational wavenumbers, cm⁻¹: 28, 66, 91, 134, 142, 245, 320, 326, 362, 440, 468, 490, 532, 549, 591, 626, 646, 662, 708, 746, 811, 884, 916, 935, 943, 1000, 1017, 1049, 1106, 1116, 1153, 1176, 1190, 1232, 1267, 1314, 1330, 1345, 1401, 1431, 1465, 1481, 1521, 1629, 1652, 2166, 3066, 3095, 3125, 3183, 3188, 3200, 3213, 3462
Zero-point energy: 4.106 eV
Entropy at 298.15 K (vibrations below 60 cm^-1 counted as 60): 430.5 J/(mol K)
Rotational constants (GHz): 1.910, 0.477, 0.407

C#Cc1cccc(CCC#N)c1, C11H9N:

Vibrational wavenumbers, cm⁻¹: 25, 66, 113, 129, 154, 180, 302, 332, 362, 374, 464, 468, 524, 533, 549, 622, 639, 662, 708, 718, 805, 830, 883, 911, 932, 960, 999, 1009, 1017, 1042, 1115, 1174, 1187, 1195, 1246, 1270, 1311, 1344, 1360, 1377, 1466, 1478, 1497, 1521, 1629, 1652, 2166, 2298, 3059, 3063, 3107, 3116, 3177, 3184, 3199, 3213, 3462
Zero-point energy: 4.474 eV
Entropy at 298.15 K (vibrations below 60 cm^-1 counted as 60): 432.1 J/(mol K)
Rotational constants (GHz): 1.893, 0.535, 0.473

C#Cc1cccc(CCC(=O)O)c1, C11H10O2:

Vibrational wavenumbers, cm⁻¹: 23, 35, 78, 116, 129, 161, 205, 303, 348, 364, 446, 468, 487, 520, 533, 548, 611, 621, 642, 659, 674, 710, 722, 804, 821, 892, 911, 934, 967, 1000, 1001, 1017, 1053, 1112, 1158, 1173, 1189, 1212, 1243, 1269, 1310, 1325, 1343, 1376, 1426, 1464, 1470, 1491, 1520, 1628, 1650, 1814, 2164, 3049, 3062, 3106, 3118, 3176, 3188, 3201, 3211, 3463, 3767
Zero-point energy: 4.927 eV
Entropy at 298.15 K (vibrations below 60 cm^-1 counted as 60): 453.6 J/(mol K)
Rotational constants (GHz): 1.525, 0.431, 0.394